Calculated conformers (isolated molecules, atoms numbered as in the SMILES, hydrogens last, machine-learned potential, ±0.1 kcal/mol):

CN(CS)C(=O)CF

| conformer | shape | energy above the lowest (kcal/mol) |
| --- | --- | --- |
| 1 | C1-N2-C3-S4 -81°; N2-C3-S4-H14 -71°; C1-N2-C5-O6 160°; N2-C5-C7-F8 -42° | 0.00 |
| 2 | C1-N2-C3-S4 -73°; N2-C3-S4-H14 -73°; C1-N2-C5-O6 -7°; N2-C5-C7-F8 -46° | 1.02 |
| 3 | C1-N2-C3-S4 -77°; N2-C3-S4-H14 -73°; C1-N2-C5-O6 163°; N2-C5-C7-F8 -175° | 1.68 |
| 4 | C1-N2-C3-S4 -75°; N2-C3-S4-H14 86°; C1-N2-C5-O6 162°; N2-C5-C7-F8 -45° | 1.83 |
| 5 | C1-N2-C3-S4 69°; N2-C3-S4-H14 73°; C1-N2-C5-O6 2°; N2-C5-C7-F8 -49° | 2.02 |

CN(CS)C(=O)C[S@](C)=O

| conformer | shape | energy above the lowest (kcal/mol) |
| --- | --- | --- |
| 1 | C1-N2-C3-S4 60°; N2-C3-S4-H16 79°; C1-N2-C5-O6 -1°; N2-C5-C7-S8 92°; C5-C7-S8-C9 49° | 0.00 |
| 2 | C1-N2-C3-S4 83°; N2-C3-S4-H16 73°; C1-N2-C5-O6 -168°; N2-C5-C7-S8 79°; C5-C7-S8-C9 44° | 0.27 |
| 3 | C1-N2-C3-S4 -86°; N2-C3-S4-H16 -74°; C1-N2-C5-O6 166°; N2-C5-C7-S8 88°; C5-C7-S8-C9 42° | 0.49 |
| 4 | C1-N2-C3-S4 -61°; N2-C3-S4-H16 -83°; C1-N2-C5-O6 0°; N2-C5-C7-S8 -95°; C5-C7-S8-C9 -170° | 1.73 |

CN(C[N+](=O)[O-])C(=O)CBr

| conformer | shape | energy above the lowest (kcal/mol) |
| --- | --- | --- |
| 1 | C1-N2-C3-N4 79°; N2-C3-N4-O5 -180°; C1-N2-C7-O8 -167°; N2-C7-C9-Br10 74° | 0.00 |
| 2 | C1-N2-C3-N4 -79°; N2-C3-N4-O5 -20°; C1-N2-C7-O8 -7°; N2-C7-C9-Br10 69° | 0.32 |
| 3 | C1-N2-C3-N4 -79°; N2-C3-N4-O5 177°; C1-N2-C7-O8 168°; N2-C7-C9-Br10 78° | 0.78 |
| 4 | C1-N2-C3-N4 -77°; N2-C3-N4-O5 -2°; C1-N2-C7-O8 167°; N2-C7-C9-Br10 -177° | 2.44 |

CN(C[N+](=O)[O-])C(=O)CC#N

| conformer | shape | energy above the lowest (kcal/mol) |
| --- | --- | --- |
| 1 | C1-N2-C3-N4 -78°; N2-C3-N4-O5 177°; C1-N2-C7-O8 166°; N2-C7-C9-C10 -63° | 0.00 |
| 2 | C1-N2-C3-N4 78°; N2-C3-N4-O5 -157°; C1-N2-C7-O8 7°; N2-C7-C9-C10 -57° | 0.42 |
| 3 | C1-N2-C3-N4 -80°; N2-C3-N4-O5 -2°; C1-N2-C7-O8 169°; N2-C7-C9-C10 66° | 0.88 |
| 4 | C1-N2-C3-N4 77°; N2-C3-N4-O5 -179°; C1-N2-C7-O8 -167°; N2-C7-C9-C10 177° | 1.73 |

CN(C[N+](=O)[O-])C(=O)CC(N)=O

| conformer | shape | energy above the lowest (kcal/mol) |
| --- | --- | --- |
| 1 | C1-N2-C3-N4 -80°; N2-C3-N4-O5 178°; C1-N2-C7-O8 162°; N2-C7-C9-C10 81°; C7-C9-C10-N11 58° | 0.00 |
| 2 | C1-N2-C3-N4 -78°; N2-C3-N4-O5 174°; C1-N2-C7-O8 176°; N2-C7-C9-C10 -84°; C7-C9-C10-N11 -65° | 0.17 |
| 3 | C1-N2-C3-N4 -81°; N2-C3-N4-O5 175°; C1-N2-C7-O8 165°; N2-C7-C9-C10 71°; C7-C9-C10-N11 33° | 0.27 |
| 4 | C1-N2-C3-N4 78°; N2-C3-N4-O5 -179°; C1-N2-C7-O8 -167°; N2-C7-C9-C10 176°; C7-C9-C10-N11 9°; hydrogen bond N11-H···O8 1.91 Å | 0.57 |

CN(C[N+](=O)[O-])C(=O)CC=O

| conformer | shape | energy above the lowest (kcal/mol) |
| --- | --- | --- |
| 1 | C1-N2-C3-N4 -78°; N2-C3-N4-O5 -4°; C1-N2-C7-O8 170°; N2-C7-C9-C10 -77°; C7-C9-C10-O11 114° | 0.00 |
| 2 | C1-N2-C3-N4 -80°; N2-C3-N4-O5 179°; C1-N2-C7-O8 167°; N2-C7-C9-C10 77°; C7-C9-C10-O11 -122° | 0.16 |
| 3 | C1-N2-C3-N4 -72°; N2-C3-N4-O5 -23°; C1-N2-C7-O8 -5°; N2-C7-C9-C10 -80°; C7-C9-C10-O11 117° | 0.33 |
| 4 | C1-N2-C3-N4 77°; N2-C3-N4-O5 4°; C1-N2-C7-O8 -168°; N2-C7-C9-C10 179°; C7-C9-C10-O11 -132° | 0.44 |
| 5 | C1-N2-C3-N4 -77°; N2-C3-N4-O5 -2°; C1-N2-C7-O8 168°; N2-C7-C9-C10 -179°; C7-C9-C10-O11 -140° | 0.85 |